Effects of one substituent (calculated, isolated molecules, 298.15 K, from a machine-learned potential, ±0.5 kcal/mol)

Bond dissociation enthalpy

{"substituent": "amino", "molecule": "Nc1ccc([N+](=O)[O-])[nH]1", "product": "NC1=CC=C([N+](=O)[O-])[N]1 + [H]", "bond_dissociation_enthalpy_kcal_per_mol": 81.7}
{"substituent": "methylthio", "molecule": "CSc1ccc([N+](=O)[O-])[nH]1", "product": "CSC1=CC=C([N+](=O)[O-])[N]1 + [H]", "bond_dissociation_enthalpy_kcal_per_mol": 89.5}
{"substituent": "fluoro", "molecule": "O=[N+]([O-])c1ccc(F)[nH]1", "product": "O=[N+]([O-])C1=CC=C(F)[N]1 + [H]", "bond_dissociation_enthalpy_kcal_per_mol": 91.1}
{"substituent": "benzyl", "molecule": "O=[N+]([O-])c1ccc(Cc2ccccc2)[nH]1", "product": "O=[N+]([O-])C1=CC=C(Cc2ccccc2)[N]1 + [H]", "bond_dissociation_enthalpy_kcal_per_mol": 96.7}
{"substituent": "oxiranyl", "molecule": "O=[N+]([O-])c1ccc(C2CO2)[nH]1", "product": "O=[N+]([O-])C1=CC=C(C2CO2)[N]1 + [H]", "bond_dissociation_enthalpy_kcal_per_mol": 96.8}
{"substituent": "fluoromethyl", "molecule": "O=[N+]([O-])c1ccc(CF)[nH]1", "product": "O=[N+]([O-])C1=CC=C(CF)[N]1 + [H]", "bond_dissociation_enthalpy_kcal_per_mol": 97.2}
{"substituent": "aminomethyl", "molecule": "NCc1ccc([N+](=O)[O-])[nH]1", "product": "NCC1=CC=C([N+](=O)[O-])[N]1 + [H]", "bond_dissociation_enthalpy_kcal_per_mol": 97.9}
{"substituent": "carboxymethyl", "molecule": "O=C(O)Cc1ccc([N+](=O)[O-])[nH]1", "product": "O=C(O)CC1=CC=C([N+](=O)[O-])[N]1 + [H]", "bond_dissociation_enthalpy_kcal_per_mol": 98.5}
{"substituent": "H", "molecule": "O=[N+]([O-])c1ccc[nH]1", "product": "O=[N+]([O-])C1=CC=C[N]1 + [H]", "bond_dissociation_enthalpy_kcal_per_mol": 100.0}
{"substituent": "dihydroxyboryl", "molecule": "O=[N+]([O-])c1ccc(B(O)O)[nH]1", "product": "O=[N+]([O-])C1=CC=C(B(O)O)[N]1 + [H]", "bond_dissociation_enthalpy_kcal_per_mol": 100.3}

Deprotonation enthalpy

{"substituent": "nitro", "molecule": "CN(C)CC(=O)N(C)C[N+](=O)[O-]", "product": "CN(C)CC(=O)N(C)[CH-][N+](=O)[O-]", "deprotonation_enthalpy_kcal_per_mol": 345.7}
{"substituent": "formyl", "molecule": "CN(C)CC(=O)N(C)CC=O", "product": "CN(C)CC(=O)N(C)[CH-]C=O", "deprotonation_enthalpy_kcal_per_mol": 350.0}
{"substituent": "acetyl", "molecule": "CC(=O)CN(C)C(=O)CN(C)C", "product": "CC(=O)[CH-]N(C)C(=O)CN(C)C", "deprotonation_enthalpy_kcal_per_mol": 353.6}
{"substituent": "carboxy", "molecule": "CN(C)CC(=O)N(C)CC(=O)O", "product": "CN(C)CC(=O)N(C)[CH-]C(=O)O", "deprotonation_enthalpy_kcal_per_mol": 357.1}
{"substituent": "cyano", "molecule": "CN(C)CC(=O)N(C)CC#N", "product": "CN(C)CC(=O)N(C)[CH-]C#N", "deprotonation_enthalpy_kcal_per_mol": 357.7}
{"substituent": "methoxycarbonyl", "molecule": "COC(=O)CN(C)C(=O)CN(C)C", "product": "COC(=O)[CH-]N(C)C(=O)CN(C)C", "deprotonation_enthalpy_kcal_per_mol": 358.5}
{"substituent": "methylsulfonyl", "molecule": "CN(C)CC(=O)N(C)CS(C)(=O)=O", "product": "CN(C)CC(=O)N(C)[CH-]S(C)(=O)=O", "deprotonation_enthalpy_kcal_per_mol": 361.8}
{"substituent": "carbamoyl", "molecule": "CN(C)CC(=O)N(C)CC(N)=O", "product": "CN(C)CC(=O)N(C)[CH-]C(N)=O", "deprotonation_enthalpy_kcal_per_mol": 362.6}